Conformers of C=CC[C@H](CCF)N=O, calculated (gas phase, atoms numbered as in the SMILES, hydrogens last, ±0.4 kJ/mol):

| conformer | shape | energy above the lowest (kJ/mol) |
| --- | --- | --- |
| 1 | C1-C2-C3-C4 119°; C2-C3-C4-C5 -68°; C3-C4-C5-C6 174°; C4-C5-C6-F7 -64°; C3-C4-N8-O9 -101° | 0.00 |
| 2 | C1-C2-C3-C4 5°; C2-C3-C4-C5 -174°; C3-C4-C5-C6 171°; C4-C5-C6-F7 -65°; C3-C4-N8-O9 -132° | 3.00 |
| 3 | C1-C2-C3-C4 -117°; C2-C3-C4-C5 -175°; C3-C4-C5-C6 177°; C4-C5-C6-F7 -178°; C3-C4-N8-O9 -114° | 3.50 |
| 4 | C1-C2-C3-C4 124°; C2-C3-C4-C5 -60°; C3-C4-C5-C6 -48°; C4-C5-C6-F7 -55°; C3-C4-N8-O9 -6° | 4.68 |
| 5 | C1-C2-C3-C4 -108°; C2-C3-C4-C5 -61°; C3-C4-C5-C6 -54°; C4-C5-C6-F7 76°; C3-C4-N8-O9 -99° | 4.90 |